Tautomeric equilibria, calculated (isolated molecules, 298.15 K, ±1.9 kJ/mol)

tautomer A,tautomer B,ΔH (A to B) (kJ/mol),ΔG (A to B) (kJ/mol)
CN(C)C(=N)C(O)OCCl,CN(C)C(N)C(=O)OCCl,-24.5,-24.0
CN(C)C(N)=C(O)OCCl,CN(C)C(N)C(=O)OCCl,-86.3,-84.0